# Bonds broken and formed, computed (isolated molecules, 298.15 K, bond dissociation enthalpies in kJ/mol, from a machine-learned potential, ±2 kJ/mol)

CC(=O)Cc1ccno1 + Cl -> CC(=O)CCl + c1cnoc1: ΔH 52.8 kJ/mol
  broken: C-C in CC(=O)Cc1ccno1 437.9, Cl-H in Cl 431.1
  formed: C-Cl in CC(=O)CCl 318.9, C-H in c1cnoc1 497.3

CC(=O)Cc1ccon1 + BrBr -> CC(=O)Cc1cc(Br)on1 + Br: ΔH -28.8 kJ/mol
  broken: C-H in CC(=O)Cc1ccon1 496.3, Br-Br in BrBr 192.5
  formed: C-Br in CC(=O)Cc1cc(Br)on1 352.9, H-Br in Br 364.7

CC(=O)Oc1ccno1 + Cl -> CCl + O=COc1ccno1: ΔH 65.9 kJ/mol
  broken: C-C in CC(=O)Oc1ccno1 404.3, Cl-H in Cl 431.1
  formed: C-Cl in CCl 349.7, C-H in O=COc1ccno1 419.8